## Geometry (calculated, gas phase, Å, at the energy minimum)

26
C10H13NO2
H 0.9394 -1.2643 -1.3918
H 3.7006 0.4016 -0.6892
C 3.6128 0.3050 -1.7629
O 2.8596 1.3504 -2.3979
H -3.7241 -1.6015 3.2049
H -4.5250 -0.3208 2.5208
C 2.3125 0.0180 -2.3660
C -1.4715 0.9054 0.3320
O 0.9622 1.9581 -0.4559
H 0.5838 -1.5345 1.4374
C -2.6645 -0.6270 1.7752
N -3.8563 -1.0574 2.3686
H 0.1933 0.1113 -2.1896
H -1.4600 1.7980 -0.2765
H 1.6533 2.1409 -1.1051
C 0.9616 0.5581 -0.2494
C -0.2969 0.1743 0.4836
C 1.0467 -0.1932 -1.5792
C -2.6408 0.5117 0.9691
C -1.4879 -1.3609 1.9306
H -1.4867 -2.2455 2.5547
C -0.3223 -0.9578 1.2935
H 2.3265 -0.4563 -3.3414
H -3.5454 1.0932 0.8428
H 4.5156 0.0237 -2.2881
H 1.8135 0.2694 0.3795

Structure: Nc1ccc([C@H](O)C[C@@H]2CO2)cc1

23
C9H11NO2
C 2.2281 -0.4315 0.4604
H -1.2763 0.4307 1.7986
H -2.2543 -0.6035 -0.1307
H -0.6854 0.9015 -2.2709
H -3.0070 1.5697 -3.1151
H 3.2124 -0.6837 0.0867
O -1.1854 -1.6330 -1.5679
H -2.0016 -1.7356 -2.0687
C 1.1124 -0.6292 -0.3399
H 3.0471 0.3348 3.5252
C -0.2924 0.1963 1.4110
O -3.4571 -0.3257 -2.6489
H 1.2262 -1.0504 -1.3289
N 3.2254 0.3379 2.5349
C -1.3670 -0.4820 -0.7613
C 0.8198 0.4021 2.2174
C 2.0958 0.0873 1.7503
H 0.6989 0.8002 3.2166
H -1.6603 1.6555 -1.0292
H 4.0176 -0.2400 2.3086
C -2.7669 0.6628 -2.5341
C -0.1637 -0.3164 0.1243
C -1.5664 0.7519 -1.6384

Structure: Nc1ccc([C@H](O)CC=O)cc1

25
C9H13NO2
H -2.8703 3.4286 1.8631
O 0.1761 -1.2922 -1.9829
H 0.0542 -0.5496 -2.5785
H 2.6041 -2.8451 -0.7524
H 1.8309 -0.4965 -1.0281
H 1.8191 1.5908 0.0139
C -1.3134 0.3306 -0.0337
C 1.6326 -3.1754 -0.3637
H -0.1417 -2.2790 0.4483
C 0.8066 -0.8064 -0.7897
H -1.4431 4.2709 1.9880
H -3.0673 1.3555 0.6479
C 0.8723 -1.9755 0.1808
H 0.6206 3.4994 1.0033
H 1.8264 -3.8816 0.4423
C 0.0693 0.3752 -0.2204
C -1.3049 2.5553 0.9120
C 0.7476 1.5292 0.1587
C -1.9935 1.4035 0.5197
H 0.5804 -3.2384 -1.9719
H 1.3625 -1.6197 1.0897
H -1.8612 -0.5527 -0.3344
C 0.0757 2.6077 0.7213
N -1.9981 3.6567 1.4161
O 0.9152 -3.8914 -1.3495

Structure: Nc1ccc([C@H](O)CCO)cc1

24
C8H13NOSi
N -3.5752 1.6092 0.1273
O 1.1482 -2.6597 0.7541
C -1.8189 0.5291 -1.1497
C 2.4240 -0.7065 0.3969
C -0.6713 -0.2533 -1.1924
C -1.7814 0.4233 1.2503
H 0.3340 -3.1228 0.5433
C -2.3867 0.8784 0.0746
H -3.7347 2.1953 -0.6751
H -0.1786 -0.6988 2.1151
H -2.2824 0.8628 -2.0691
H 2.6845 0.6285 -2.0026
H 1.3836 -1.8067 -1.1167
H 2.2905 -0.4707 1.4561
C -0.6339 -0.3511 1.1974
C -0.0591 -0.7000 -0.0257
C 1.2168 -1.5018 -0.0771
H 3.3103 -1.3407 0.3231
H -2.2203 0.6780 2.2065
Si 2.7255 0.8848 -0.5463
H 1.7151 1.9098 -0.2218
H -0.2444 -0.5159 -2.1526
H 4.0621 1.4091 -0.1996
H -3.7077 2.1196 0.9842

Structure: Nc1ccc([C@H](O)C[SiH3])cc1

28
C11H15NO
C -1.0551 -0.3251 -0.4884
H 0.4318 -1.6550 0.3059
O 1.0388 -0.9672 -1.5466
H -0.2611 1.9469 -1.7786
H -1.8370 -0.7201 0.1628
C 0.3579 2.1668 2.0139
H -2.0515 -4.2075 -0.6561
C 0.0061 -1.4105 -0.6777
C 0.7480 3.2292 1.1947
C -0.4736 0.9311 0.0964
C 0.5161 3.1327 -0.1766
H 1.8674 4.9184 1.1123
H 1.7667 4.2439 2.6247
C -0.0854 1.9989 -0.7115
H 0.5172 2.2315 3.0827
C 0.1304 -3.9615 -1.0289
H -1.5049 -0.1149 -1.4606
H 0.7991 3.9515 -0.8256
N 1.2939 4.3904 1.7487
H 1.3349 -0.1088 -1.2287
H -1.0528 -2.5270 -2.2239
C -1.1714 -3.6746 -0.3316
C -0.5734 -2.6600 -1.2629
C -0.2384 1.0402 1.4684
H -1.1358 -3.4609 0.7272
H -0.5327 0.2298 2.1241
H 0.1298 -4.6899 -1.8244
H 1.0348 -3.9285 -0.4398

Structure: Nc1ccc(C[C@H](O)C2CC2)cc1

33
C14H16N2O
H 1.9856 -2.3651 1.3244
H -1.6413 4.1088 0.3450
N -1.2686 3.7983 -2.2689
H -0.7239 -0.0935 2.5392
H 1.2975 1.2975 2.8021
H 0.4994 -4.2613 -2.6623
H -1.8603 -0.6750 0.5556
C 1.1537 0.7100 1.8943
C 0.0778 -1.4194 1.0854
C 0.2785 2.0687 -1.5508
H 0.5223 1.8618 -2.5852
C -1.2136 -2.1834 -0.8159
C 0.8634 1.3215 -0.5381
H -2.1147 -2.1300 -1.4133
C -0.6309 3.0827 -1.2476
N -0.3647 -3.9390 -2.2596
H -0.7365 3.8446 -3.1223
H -1.5739 4.7162 -1.9906
H 1.7390 -3.8279 -0.6458
H -0.9897 -3.5938 -2.9690
C 0.5670 1.5588 0.8035
C 0.9508 -3.1327 -0.3859
H -0.5912 2.7835 2.1290
C 1.0861 -2.3128 0.7252
C 0.2599 -0.4793 2.2482
C -1.0705 -1.3703 0.3001
H 2.1276 0.3191 1.5955
C -0.3433 2.5730 1.0957
H 1.5576 0.5318 -0.7960
H 0.4114 -1.9313 3.5312
C -0.2010 -3.0738 -1.1741
O 0.8841 -1.1139 3.3595
C -0.9374 3.3262 0.0912

Structure: Nc1ccc(C[C@H](O)c2ccc(N)cc2)cc1